Distorted molecules, calculated positions (Å), relaxed positions (Å), forces (eV/Å, ±0.009) and work on the way back, half of force times distance (eV). Atoms in the order of the SMILES, hydrogens last

## CC(=O)N/C=C/C=C\S

atom x y z x0 y0 z0 Fx Fy Fz work
C1 0.25 -1.92 -3.20 0.23 -1.91 -3.21 -1.11 -0.66 -0.29 0.01
C2 -0.56 -1.55 -1.90 -0.52 -1.60 -1.95 -0.41 -4.93 -3.73 0.21
O3 -1.55 -2.26 -1.62 -1.56 -2.16 -1.64 1.30 2.00 0.24 0.09
N4 0.03 -0.62 -1.22 0.06 -0.65 -1.14 -0.95 2.18 4.60 0.14
C5 -0.51 -0.30 0.08 -0.48 -0.28 0.08 3.51 2.08 -1.61 0.07
C6 0.02 0.62 0.90 0.08 0.64 0.89 2.99 0.29 -2.55 0.11
C7 -0.53 1.00 2.12 -0.52 1.01 2.16 1.70 2.60 3.20 0.09
C8 0.02 1.92 3.05 -0.01 1.91 3.01 -0.92 -2.57 -3.76 0.10
S9 1.48 2.79 2.73 1.48 2.79 2.71 0.37 -0.03 -0.32 0.00
H10 0.78 -2.91 -3.10 0.75 -2.86 -3.09 -0.63 1.02 0.24 0.04
H11 0.97 -1.16 -3.48 0.96 -1.15 -3.47 -0.09 -0.02 -0.05 0.00
H12 -0.51 -2.06 -4.02 -0.49 -2.02 -4.02 0.89 0.25 0.77 0.01
H13 0.92 -0.24 -1.44 0.91 -0.22 -1.45 0.38 0.08 -0.51 0.00
H14 -1.33 -0.77 0.35 -1.39 -0.79 0.32 -3.46 -2.15 0.61 0.12
H15 1.03 1.06 0.56 1.00 1.13 0.59 -1.51 -0.33 0.63 0.02
H16 -1.41 0.49 2.39 -1.44 0.52 2.43 -1.32 -0.48 0.60 0.02
H17 -0.50 2.13 3.91 -0.51 2.13 3.94 -0.82 0.35 1.57 0.03
H18 1.39 3.53 3.82 1.45 3.51 3.83 0.10 0.33 0.36 0.00

Sum of the work: 1.06 eV. Energy above the relaxed shape: 1.03 eV

## C=CCCCCOP(=O)(O)O

atom x y z x0 y0 z0 Fx Fy Fz work
C1 3.90 -0.04 1.28 3.90 -0.04 1.28 0.01 -0.01 0.01 0.00
C2 2.73 0.32 1.79 2.73 0.32 1.79 -0.02 0.01 0.03 0.00
C3 1.79 1.30 1.16 1.79 1.30 1.16 0.04 -0.09 -0.09 0.00
C4 0.43 0.67 0.81 0.43 0.67 0.81 -0.44 -0.16 -0.08 0.00
C5 0.54 -0.39 -0.27 0.54 -0.39 -0.27 -0.33 -1.05 -0.87 0.00
C6 -0.78 -1.11 -0.70 -0.79 -1.01 -0.61 -0.88 6.85 7.12 0.67
O7 -1.63 0.02 -1.18 -1.63 0.02 -1.18 0.38 -1.02 -0.35 0.00
P8 -3.08 -0.37 -1.61 -3.08 -0.37 -1.61 0.02 0.04 -0.01 0.00
O9 -3.24 -1.53 -2.48 -3.24 -1.53 -2.48 -0.01 -0.03 -0.02 0.00
O10 -3.83 -0.48 -0.22 -3.83 -0.48 -0.22 -0.04 -0.02 0.00 0.00
O11 -3.62 0.99 -2.20 -3.62 0.99 -2.20 -0.08 0.05 0.00 0.00
H12 4.54 -0.76 1.78 4.54 -0.76 1.78 0.00 0.01 -0.01 0.00
H13 4.26 0.38 0.35 4.26 0.38 0.35 0.00 0.00 0.00 0.00
H14 2.39 -0.13 2.72 2.39 -0.13 2.72 0.01 0.00 -0.02 0.00
H15 1.62 2.13 1.85 1.62 2.13 1.85 -0.03 0.00 0.00 0.00
H16 2.24 1.71 0.26 2.24 1.71 0.26 0.00 0.00 0.01 0.00
H17 -0.25 1.46 0.47 -0.25 1.46 0.47 0.00 0.00 0.01 0.00
H18 -0.01 0.24 1.71 -0.01 0.24 1.71 0.00 0.02 0.01 0.00
H19 1.21 -1.20 0.07 1.21 -1.20 0.07 0.15 0.06 0.03 0.00
H20 0.98 0.03 -1.17 0.98 0.03 -1.17 0.10 0.05 0.02 0.00
H21 -0.68 -1.81 -1.35 -0.68 -1.81 -1.35 0.51 -4.43 -4.37 0.00
H22 -1.28 -1.41 0.28 -1.28 -1.41 0.28 0.56 -0.27 -1.42 0.00
H23 -4.59 -1.06 -0.28 -4.59 -1.06 -0.28 0.01 0.02 0.00 0.00
H24 -3.63 0.96 -3.16 -3.63 0.96 -3.16 0.00 0.00 -0.01 0.00

Sum of the work: 0.67 eV. Energy above the relaxed shape: 0.59 eV

## Nc1ccc([C@H]2O[C@@H]2Cc2ccccc2)cc1

atom x y z x0 y0 z0 Fx Fy Fz work
N1 0.93 4.39 3.52 0.96 4.46 3.51 0.91 3.62 1.59 0.13
C2 0.59 3.43 2.67 0.64 3.43 2.62 -0.28 -2.76 -3.52 0.08
C3 1.50 2.33 2.43 1.45 2.30 2.51 0.12 2.12 3.42 0.10
C4 1.09 1.28 1.72 1.09 1.25 1.67 -2.11 -2.27 -3.54 0.12
C5 -0.16 1.36 0.93 -0.08 1.31 0.92 3.40 -3.31 1.05 0.21
C6 -0.43 0.18 0.00 -0.42 0.20 0.00 0.01 1.27 1.51 0.01
O7 -1.82 0.09 -0.41 -1.80 0.09 -0.40 -1.65 -0.62 1.72 -0.01
C8 -0.93 0.46 -1.33 -0.83 0.43 -1.39 2.72 -0.29 -3.41 0.24
C9 -0.65 -0.63 -2.52 -0.61 -0.56 -2.50 1.00 5.49 -0.96 0.20
C10 -0.39 -1.96 -2.09 -0.34 -1.96 -2.03 0.42 -1.56 1.76 0.06
C11 0.89 -2.49 -1.96 0.96 -2.47 -2.01 1.45 5.17 -3.60 0.19
C12 1.17 -3.71 -1.63 1.22 -3.75 -1.54 1.64 -5.12 2.74 0.27
C13 0.12 -4.56 -1.08 0.18 -4.54 -1.07 4.96 -1.99 -0.18 0.13
C14 -1.08 -4.08 -1.13 -1.12 -4.05 -1.09 -6.17 1.41 1.34 0.17
C15 -1.36 -2.73 -1.54 -1.38 -2.77 -1.57 -1.36 -1.64 -0.60 0.06
C16 -0.96 2.43 1.10 -0.89 2.44 1.03 -1.55 -1.79 -2.72 0.03
C17 -0.61 3.45 1.88 -0.54 3.48 1.87 2.12 3.18 3.27 0.11
H18 0.56 5.35 3.33 0.58 5.35 3.27 0.20 -1.38 0.23 0.00
H19 1.93 4.49 3.75 1.94 4.53 3.72 -0.83 -0.40 -0.24 -0.01
H20 2.41 2.26 3.10 2.36 2.23 3.10 -0.81 0.14 -0.97 0.02
H21 1.68 0.34 1.55 1.72 0.38 1.61 -0.29 1.00 0.42 0.03
H22 0.07 -0.78 0.24 0.04 -0.76 0.22 -0.47 0.60 -0.26 0.02
H23 -0.86 1.55 -1.66 -0.90 1.47 -1.71 -0.43 -1.32 0.17 0.06
H24 -1.51 -0.50 -3.16 -1.50 -0.55 -3.14 -0.08 -0.35 -0.15 0.01
H25 0.26 -0.15 -3.11 0.22 -0.21 -3.11 -1.64 -1.13 1.05 0.07
H26 1.73 -1.86 -2.44 1.77 -1.85 -2.38 -1.09 -0.85 0.93 0.00
H27 2.25 -4.02 -1.62 2.23 -4.13 -1.54 -1.33 0.03 0.00 0.01
H28 0.30 -5.58 -0.62 0.38 -5.54 -0.71 0.06 1.38 -0.90 0.07
H29 -1.97 -4.67 -0.71 -1.94 -4.66 -0.73 1.55 0.96 -0.76 0.04
H30 -2.40 -2.41 -1.59 -2.39 -2.38 -1.56 0.11 -0.01 0.23 0.00
H31 -1.84 2.41 0.47 -1.81 2.48 0.47 -0.28 0.47 0.24 0.01
H32 -1.19 4.36 1.91 -1.19 4.35 1.96 -0.30 -0.05 0.16 0.00

Sum of the work: 2.43 eV. Energy above the relaxed shape: 2.41 eV

## O=CC[C@H](C=O)c1ccc(Cl)cc1

atom x y z x0 y0 z0 Fx Fy Fz work
O1 3.07 -1.82 1.65 3.01 -1.77 1.70 0.46 1.30 0.64 0.03
C2 2.30 -2.27 0.83 2.31 -2.33 0.90 6.10 -6.02 3.51 0.33
C3 1.28 -1.65 0.27 1.16 -1.67 0.19 -9.05 1.29 -5.34 0.74
C4 0.74 -0.26 0.71 0.87 -0.28 0.72 9.28 -3.97 3.82 0.66
C5 0.35 -0.30 2.09 0.33 -0.36 2.14 -4.34 -2.75 6.06 0.28
O6 -0.21 -1.33 2.66 -0.08 -1.37 2.65 2.48 3.67 -2.44 0.10
C7 -0.12 0.31 -0.12 -0.14 0.47 -0.12 -3.17 5.72 -3.11 0.49
C8 0.26 1.51 -0.70 0.23 1.61 -0.82 -0.78 3.15 -4.44 0.44
C9 -0.67 2.19 -1.64 -0.69 2.29 -1.62 1.55 1.05 1.10 0.05
C10 -2.01 1.84 -1.73 -1.99 1.83 -1.70 4.63 0.51 0.24 0.05
Cl11 -3.03 2.69 -2.65 -3.14 2.67 -2.68 -2.30 1.43 -1.80 0.14
C12 -2.23 0.75 -1.07 -2.39 0.69 -1.00 -6.95 -5.30 3.04 0.82
C13 -1.45 0.06 -0.14 -1.46 0.02 -0.21 0.12 -0.20 -2.21 0.08
H14 2.51 -3.43 0.66 2.50 -3.39 0.64 -0.96 2.00 -0.60 0.05
H15 0.33 -2.36 0.33 0.29 -2.32 0.28 1.71 0.89 0.13 -0.02
H16 1.35 -1.68 -0.88 1.41 -1.63 -0.88 0.29 0.25 1.38 0.01
H17 1.74 0.27 0.80 1.79 0.30 0.77 -1.07 0.22 -0.39 -0.02
H18 0.32 0.65 2.78 0.30 0.60 2.68 0.50 -1.30 -1.61 0.11
H19 1.26 2.03 -0.71 1.25 1.97 -0.76 -0.97 -1.28 0.48 0.03
H20 -0.55 3.10 -2.26 -0.40 3.18 -2.16 1.39 -0.41 0.80 0.13
H21 -3.35 0.36 -1.11 -3.41 0.35 -1.07 2.14 0.61 0.11 -0.07
H22 -1.75 -0.83 0.32 -1.77 -0.86 0.34 -1.06 -0.87 0.63 0.03

Sum of the work: 4.47 eV. Energy above the relaxed shape: 4.27 eV

## N#Cc1ccnc(Oc2ccccc2)n1

atom x y z x0 y0 z0 Fx Fy Fz work
N1 -3.33 2.57 -1.15 -3.30 2.55 -1.21 5.66 -5.11 -1.64 0.19
C2 -2.42 1.76 -1.44 -2.43 1.85 -1.52 -4.91 4.72 0.82 0.20
C3 -1.35 0.94 -2.05 -1.35 1.00 -1.96 -1.48 1.04 5.62 0.28
C4 -1.14 0.87 -3.34 -1.12 0.82 -3.31 0.37 -1.33 -1.86 0.01
C5 -0.14 -0.03 -3.58 -0.05 -0.02 -3.63 7.86 -2.80 -2.58 0.40
N6 0.87 -0.63 -2.68 0.70 -0.61 -2.71 -6.35 2.73 -2.81 0.61
C7 0.31 -0.38 -1.41 0.37 -0.35 -1.44 5.96 -2.97 -7.95 0.25
O8 1.04 -0.91 -0.62 1.15 -0.97 -0.55 6.72 -4.70 8.20 0.80
C9 0.95 -0.77 0.90 0.92 -0.73 0.80 4.90 7.42 -11.97 0.67
C10 1.54 0.34 1.39 1.48 0.38 1.40 -0.40 -1.65 -0.77 -0.02
C11 1.45 0.43 2.66 1.31 0.57 2.77 -1.02 4.99 9.09 0.92
C12 0.59 -0.36 3.46 0.60 -0.37 3.52 0.58 0.27 3.71 0.11
C13 0.13 -1.42 2.86 0.06 -1.48 2.90 -1.56 -4.50 -1.70 0.16
C14 0.39 -1.69 1.40 0.22 -1.67 1.53 -8.37 -10.88 10.01 1.25
N15 -0.58 0.29 -1.07 -0.61 0.42 -1.00 -10.78 7.77 1.11 0.71
H16 -1.66 1.27 -4.18 -1.73 1.29 -4.06 -0.48 0.49 0.18 0.03
H17 0.33 -0.18 -4.69 0.21 -0.22 -4.66 -1.75 0.32 2.49 0.14
H18 1.92 1.08 0.86 2.03 1.09 0.80 1.90 2.91 -2.80 0.20
H19 1.67 1.37 3.34 1.74 1.43 3.25 0.59 -1.54 -2.27 0.08
H20 0.33 -0.30 4.67 0.48 -0.22 4.58 1.12 0.53 -3.55 0.26
H21 -0.42 -2.20 3.43 -0.49 -2.21 3.48 0.22 0.64 -0.65 -0.03
H22 -0.16 -2.64 1.12 -0.20 -2.54 1.03 1.22 1.65 -0.70 0.09

Sum of the work: 7.32 eV. Energy above the relaxed shape: 7.11 eV